A relaxed molecule, computed positions (Å). Atoms in no particular order

| atom | x (Å) | y (Å) | z (Å) |
| --- | --- | --- | --- |
| H1 | -0.395 | 1.699 | 2.391 |
| H2 | 1.479 | 0.242 | -3.503 |
| O3 | -0.695 | 0.379 | -1.076 |
| H4 | -0.324 | 1.907 | 0.779 |
| C5 | -1.253 | -0.409 | -0.029 |
| H6 | -1.110 | -1.468 | -0.227 |
| C7 | 0.316 | -0.189 | -1.786 |
| O8 | 1.748 | 0.385 | 0.940 |
| C9 | -1.278 | -0.758 | 2.375 |
| C10 | 0.889 | -0.399 | 1.239 |
| H11 | 2.015 | -1.885 | 1.308 |
| H12 | 0.044 | 1.289 | -3.301 |
| N13 | -0.809 | 1.409 | 1.515 |
| O14 | 1.086 | -1.692 | 1.490 |
| H15 | -2.306 | -0.152 | 0.023 |
| O16 | 0.712 | -1.306 | -1.591 |
| N17 | -1.833 | -1.335 | 3.209 |
| C18 | -0.599 | -0.009 | 1.308 |
| H19 | 1.455 | 1.517 | -2.271 |
| C20 | 0.855 | 0.774 | -2.795 |

Bonds of each atom but hydrogen, with their lengths:
O3: C5 1.424, C7 1.360
C5: O3 1.424, H6 1.087, H15 1.085, C18 1.541
C7: O3 1.360, O16 1.201, C20 1.495
O8: C10 1.201
C9: N17 1.156, C18 1.470
C10: O8 1.201, O14 1.332, C18 1.540
N13: H1 1.011, H4 1.012, C18 1.448
O14: C10 1.332, H11 0.966
O16: C7 1.201
N17: C9 1.156
C18: C5 1.541, C9 1.470, C10 1.540, N13 1.448
C20: H2 1.083, C7 1.495, H12 1.086, H19 1.089

Double bonds: C7=O16, O8=C10
Triple bond: C9#N17

SMILES: CC(=O)OC[C@@](N)(C#N)C(=O)O

Atoms in the order of the SMILES: C20, C7, O16, O3, C5, C18, N13, C9, N17, C10, O8, O14